Calculated positions (bohr), relaxed molecules. Atoms in the order of the SMILES, hydrogens last

C1: at (6.053, 1.998, 4.729)
S2: at (4.373, 3.195, 2.043)
O3: at (1.856, 4.016, 2.976)
C4: at (3.930, 0.182, 0.421)
N5: at (2.839, -1.691, 2.052)
C6: at (0.536, -2.353, 1.779)
C7: at (-1.361, -1.519, -0.113)
C8: at (-2.649, -3.392, -1.460)
C9: at (-4.440, -2.752, -3.258)
C10: at (-4.992, -0.206, -3.686)
C11: at (-6.855, 0.472, -5.536)
N12: at (-8.357, 1.013, -7.033)
C13: at (-3.760, 1.673, -2.306)
C14: at (-1.951, 1.021, -0.524)
H15: at (4.886, 0.611, 5.688)
H16: at (7.825, 1.166, 4.097)
H17: at (6.419, 3.619, 5.935)
H18: at (2.834, 0.647, -1.268)
H19: at (5.826, -0.411, -0.130)
H20: at (-0.108, -3.834, 3.053)
H21: at (-2.230, -5.362, -1.105)
H22: at (-5.417, -4.194, -4.319)
H23: at (-4.234, 3.633, -2.625)
H24: at (-1.024, 2.467, 0.589)

Bonds of each atom but hydrogen, with their lengths:
C1: S2 3.387, H15 2.051, H16 2.057, H17 2.053
S2: C1 3.387, O3 2.807, C4 3.450
O3: S2 2.807
C4: S2 3.450, N5 2.713, H18 2.066, H19 2.062
N5: C4 2.713, C6 2.412
C6: N5 2.412, C7 2.806, H20 2.057
C7: C6 2.806, C8 2.642, C14 2.640
C8: C7 2.642, C9 2.617, H21 2.045
C9: C8 2.617, C10 2.640, H22 2.040
C10: C9 2.640, C11 2.712, C13 2.637
C11: C10 2.712, N12 2.189
N12: C11 2.189
C13: C10 2.637, C14 2.622, H23 2.042
C14: C7 2.640, C13 2.622, H24 2.047

Double bonds: S2=O3, N5=C6
Triple bond: C11#N12
Aromatic bonds: C7:C8, C7:C14, C8:C9, C9:C10, C10:C13, C13:C14

SMILES: C[S@](=O)C/N=C\c1ccc(C#N)cc1

C1: at (-4.578, 2.817, 3.488)
C2: at (-3.756, 2.743, 0.761)
O3: at (-4.316, 4.390, -0.761)
N4: at (-2.388, 0.685, 0.086)
C5: at (-1.470, 0.453, -2.474)
C6: at (0.744, 2.222, -2.985)
O7: at (2.907, 0.897, -2.018)
C8: at (2.593, -1.701, -2.565)
O9: at (3.740, -3.136, -0.618)
P10: at (3.293, -2.511, 2.281)
O11: at (0.646, -2.626, 3.075)
O12: at (4.738, 0.022, 2.766)
O13: at (5.052, -4.475, 3.629)
C14: at (-0.256, -2.137, -2.916)
H15: at (-3.455, 1.565, 4.672)
H16: at (-6.550, 2.240, 3.595)
H17: at (-4.440, 4.748, 4.171)
H18: at (-1.705, -0.506, 1.421)
H19: at (-3.019, 0.841, -3.768)
H20: at (0.590, 4.013, -2.002)
H21: at (0.988, 2.551, -5.010)
H22: at (3.675, -2.198, -4.243)
H23: at (4.453, 1.157, 1.353)
H24: at (4.072, -5.722, 4.516)
H25: at (-0.612, -2.772, -4.839)
H26: at (-0.948, -3.567, -1.615)

Bonds of each atom but hydrogen, with their lengths:
C1: C2 2.849, H15 2.057, H16 2.057, H17 2.053
C2: C1 2.849, O3 2.311, N4 2.562
O3: C2 2.311
N4: C2 2.562, C5 2.729, H18 1.915
C5: N4 2.729, C6 2.880, C14 2.894, H19 2.055
C6: C5 2.880, O7 2.715, H20 2.049, H21 2.066
O7: C6 2.715, C8 2.673
C8: O7 2.673, O9 2.677, C14 2.903, H22 2.058
O9: C8 2.677, P10 2.999
P10: O9 2.999, O11 2.766, O12 2.956, O13 2.961
O11: P10 2.766
O12: P10 2.956, H23 1.835
O13: P10 2.961, H24 1.817
C14: C5 2.894, C8 2.903, H25 2.056, H26 2.053

Double bonds: C2=O3, P10=O11

SMILES: CC(=O)N[C@H]1CO[C@@H](OP(=O)(O)O)C1

C1: at (-0.999, -2.310, 6.655)
S2: at (0.381, 0.222, 4.841)
C3: at (-0.093, -1.046, 1.668)
C4: at (1.620, -3.321, 1.528)
O5: at (0.875, -5.467, 1.718)
C6: at (0.651, 0.930, -0.196)
C7: at (-0.946, 1.972, -1.834)
S8: at (0.174, 4.389, -3.876)
C9: at (-0.437, 2.710, -6.768)
O10: at (2.951, 4.499, -3.571)
H11: at (-0.772, -1.785, 8.629)
H12: at (-2.999, -2.500, 6.224)
H13: at (-0.036, -4.092, 6.307)
H14: at (-2.053, -1.636, 1.452)
H15: at (3.650, -2.875, 1.352)
H16: at (2.609, 1.550, -0.229)
H17: at (-2.945, 1.539, -1.929)
H18: at (0.680, 0.985, -6.759)
H19: at (-2.448, 2.299, -6.911)
H20: at (0.143, 3.945, -8.302)

Bonds of each atom but hydrogen, with their lengths:
C1: S2 3.407, H11 2.055, H12 2.055, H13 2.055
S2: C1 3.407, C3 3.450
C3: S2 3.450, C4 2.851, C6 2.816, H14 2.058
C4: C3 2.851, O5 2.280, H15 2.086
O5: C4 2.280
C6: C3 2.816, C7 2.514, H16 2.054
C7: C6 2.514, S8 3.356, H17 2.048
S8: C7 3.356, C9 3.399, O10 2.796
C9: S8 3.399, H18 2.055, H19 2.058, H20 2.053
O10: S8 2.796

Double bonds: C4=O5, C6=C7, S8=O10

SMILES: CS[C@H](C=O)/C=C/[S@](C)=O